# Computed proton affinities (isolated molecules, 298.15 K, machine-learned potential, ±0.5 kcal/mol)

## O=C(O)N(Br)c1ccc([N+](=O)[O-])cc1

| ion formed | atom | proton affinity (kcal/mol) |
| --- | --- | --- |
| O=[N+]([O-])c1ccc(N(Br)C(O)=[OH+])cc1 | O | 196.5 |

## O=C(NCCO)NCCO

| ion formed | atom | proton affinity (kcal/mol) |
| --- | --- | --- |
| OCCNC(=[OH+])NCCO | O | 233.1 |

## COc1ccc(C2OC2C(N)=O)cc1

| ion formed | atom | proton affinity (kcal/mol) |
| --- | --- | --- |
| COc1ccc(C2OC2C(N)=[OH+])cc1 | O | 210.0 |
| C[OH+]c1ccc(C2OC2C(N)=O)cc1 | O | 185.4 |

## NC(N)C(=O)NCS

| ion formed | atom | proton affinity (kcal/mol) |
| --- | --- | --- |
| NC([NH3+])C(=O)NCS | N | 219.6 |
| NC(N)C(=[OH+])NCS | O | 217.8 |

## C#CCC=Cc1cccc(S)c1

| ion formed | atom | proton affinity (kcal/mol) |
| --- | --- | --- |
| C#CCC=Cc1cccc([SH2+])c1 | S | 191.4 |

## OB(O)n1ncnn1

| ion formed | atom | proton affinity (kcal/mol) |
| --- | --- | --- |
| OB(O)n1nc[nH+]n1 | N | 202.5 |
| OB(O)n1nnc[nH+]1 | N | 195.0 |
| OB(O)n1ncn[nH+]1 | N | 194.6 |
| OB([OH2+])n1ncnn1 | O | 169.7 |